**Bond dissociation enthalpy by substituent, calculated (gas phase, 298.15 K, ±2 kJ/mol)**

substituent	molecule	product	bond dissociation enthalpy (kJ/mol)
hydroxy	CC(=O)c1cccnc1O	CC(=O)c1c[c]cnc1O + [H]	480
acetamido	CC(=O)Nc1ncccc1C(C)=O	CC(=O)Nc1nc[c]cc1C(C)=O + [H]	481
amino	CC(=O)c1cccnc1N	CC(=O)c1c[c]cnc1N + [H]	481
carboxy	CC(=O)c1cccnc1C(=O)O	CC(=O)c1c[c]cnc1C(=O)O + [H]	478
methylsulfonyl	CC(=O)c1cccnc1S(C)(=O)=O	CC(=O)c1c[c]cnc1S(C)(=O)=O + [H]	477
benzyl	CC(=O)c1cccnc1Cc1ccccc1	CC(=O)c1c[c]cnc1Cc1ccccc1 + [H]	475
isopropyl	CC(=O)c1cccnc1C(C)C	CC(=O)c1c[c]cnc1C(C)C + [H]	475
dimethylamino	CC(=O)c1cccnc1N(C)C	CC(=O)c1c[c]cnc1N(C)C + [H]	479
methoxycarbonyl	COC(=O)c1ncccc1C(C)=O	COC(=O)c1nc[c]cc1C(C)=O + [H]	475
ethynyl	C#Cc1ncccc1C(C)=O	C#Cc1nc[c]cc1C(C)=O + [H]	476
hydroxymethyl	CC(=O)c1cccnc1CO	CC(=O)c1c[c]cnc1CO + [H]	478
cyclopropyl	CC(=O)c1cccnc1C1CC1	CC(=O)c1c[c]cnc1C1CC1 + [H]	476
H	CC(=O)c1cccnc1 (3-acetylpyridine)	CC(=O)c1c[c]cnc1 + [H]	474
acetoxy	CC(=O)Oc1ncccc1C(C)=O	CC(=O)Oc1nc[c]cc1C(C)=O + [H]	479
trifluoromethyl	CC(=O)c1cccnc1C(F)(F)F	CC(=O)c1c[c]cnc1C(F)(F)F + [H]	477
carbamoyl	CC(=O)c1cccnc1C(N)=O	CC(=O)c1c[c]cnc1C(N)=O + [H]	476
formyl	CC(=O)c1cccnc1C=O	CC(=O)c1c[c]cnc1C=O + [H]	476
aminomethyl	CC(=O)c1cccnc1CN	CC(=O)c1c[c]cnc1CN + [H]	475
tert-butyl	CC(=O)c1cccnc1C(C)(C)C	CC(=O)c1c[c]cnc1C(C)(C)C + [H]	475
methylthio	CSc1ncccc1C(C)=O	CSc1nc[c]cc1C(C)=O + [H]	478
mercapto	CC(=O)c1cccnc1S	CC(=O)c1c[c]cnc1S + [H]	478
cyano	CC(=O)c1cccnc1C#N	CC(=O)c1c[c]cnc1C#N + [H]	477
methoxy	COc1ncccc1C(C)=O	COc1nc[c]cc1C(C)=O + [H]	480
bromo	CC(=O)c1cccnc1Br	CC(=O)c1c[c]cnc1Br + [H]	478
methyl	CC(=O)c1cccnc1C	CC(=O)c1c[c]cnc1C + [H]	475
phenyl	CC(=O)c1cccnc1-c1ccccc1	CC(=O)c1c[c]cnc1-c1ccccc1 + [H]	476
fluoro	CC(=O)c1cccnc1F	CC(=O)c1c[c]cnc1F + [H]	480
ethyl	CCc1ncccc1C(C)=O	CCc1nc[c]cc1C(C)=O + [H]	475
chloro	CC(=O)c1cccnc1Cl	CC(=O)c1c[c]cnc1Cl + [H]	479
vinyl	C=Cc1ncccc1C(C)=O	C=Cc1nc[c]cc1C(C)=O + [H]	476
acetyl	CC(=O)c1cccnc1C(C)=O	CC(=O)c1c[c]cnc1C(C)=O + [H]	475
nitro	CC(=O)c1cccnc1[N+](=O)[O-]	CC(=O)c1c[c]cnc1[N+](=O)[O-] + [H]	479

substituent	molecule	product	bond dissociation enthalpy (kJ/mol)
tert-butyl	CC(C)CCCCC(C)(C)C	CC(C)C[CH]CCC(C)(C)C + [H]	412
diazomethyl	CC(C)CCCCC=[N+]=[N-]	CC(C)C[CH]CCC=[N+]=[N-] + [H]	412
nitro	CC(C)CCCC[N+](=O)[O-]	CC(C)C[CH]CC[N+](=O)[O-] + [H]	414
acetamido	CC(=O)NCCCCC(C)C	CC(=O)NCC[CH]CC(C)C + [H]	407
cyano	CC(C)CCCCC#N	CC(C)C[CH]CCC#N + [H]	413
hydroxymethyl	CC(C)CCCCCO	CC(C)C[CH]CCCO + [H]	412
benzyl	CC(C)CCCCCc1ccccc1	CC(C)C[CH]CCCc1ccccc1 + [H]	409
phenyl	CC(C)CCCCc1ccccc1	CC(C)C[CH]CCc1ccccc1 + [H]	408
acetyl	CC(=O)CCCCC(C)C	CC(=O)CC[CH]CC(C)C + [H]	415
methylsulfonyl	CC(C)CCCCS(C)(=O)=O	CC(C)C[CH]CCS(C)(=O)=O + [H]	414
H	CCCCC(C)C	CC[CH]CC(C)C + [H]	412
carboxy	CC(C)CCCCC(=O)O	CC(C)C[CH]CCC(=O)O + [H]	412
trifluoromethyl	CC(C)CCCCC(F)(F)F	CC(C)C[CH]CCC(F)(F)F + [H]	413
ethynyl	C#CCCCCC(C)C	C#CCC[CH]CC(C)C + [H]	413
nitrooxy	CC(C)CCCCO[N+](=O)[O-]	CC(C)C[CH]CCO[N+](=O)[O-] + [H]	414
carbamoyl	CC(C)CCCCC(N)=O	CC(C)C[CH]CCC(N)=O + [H]	413
methoxycarbonyl	COC(=O)CCCCC(C)C	COC(=O)CC[CH]CC(C)C + [H]	413
aminomethyl	CC(C)CCCCCN	CC(C)C[CH]CCCN + [H]	412
hydroxy	CC(C)CCCCO	CC(C)C[CH]CCO + [H]	413
acetoxy	CC(=O)OCCCCC(C)C	CC(=O)OCC[CH]CC(C)C + [H]	414
dimethylamino	CC(C)CCCCN(C)C	CC(C)C[CH]CCN(C)C + [H]	413
formyl	CC(C)CCCCC=O	CC(C)C[CH]CCC=O + [H]	413
amino	CC(C)CCCCN	CC(C)C[CH]CCN + [H]	412
mercapto	CC(C)CCCCS	CC(C)C[CH]CCS + [H]	413
methyl	CCCCCC(C)C	CCC[CH]CC(C)C + [H]	413
methylthio	CSCCCCC(C)C	CSCC[CH]CC(C)C + [H]	412
isopropyl	CC(C)CCCCC(C)C	CC(C)C[CH]CCC(C)C + [H]	412
bromo	CC(C)CCCCBr	CC(C)C[CH]CCBr + [H]	415
chloro	CC(C)CCCCCl	CC(C)C[CH]CCCl + [H]	413
methoxy	COCCCCC(C)C	COCC[CH]CC(C)C + [H]	412
fluoro	CC(C)CCCCF	CC(C)C[CH]CCF + [H]	413
vinyl	C=CCCCCC(C)C	C=CCC[CH]CC(C)C + [H]	412
cyclopropyl	CC(C)CCCCC1CC1	CC(C)C[CH]CCC1CC1 + [H]	412
ethyl	CCCCCCC(C)C	CCCC[CH]CC(C)C + [H]	412

substituent	molecule	product	bond dissociation enthalpy (kJ/mol)
fluoromethyl	OC(O)(CF)CC1CC1	O[C](O)CF + [CH2]C1CC1	361
methyl	CC(O)(O)CC1CC1	C[C](O)O + [CH2]C1CC1	363
H	OC(O)CC1CC1	O[CH]O + [CH2]C1CC1	372
acetoxy	CC(=O)OC(O)(O)CC1CC1	CC(=O)O[C](O)O + [CH2]C1CC1	373
4-(trifluoromethyl)phenyl	OC(O)(CC1CC1)c1ccc(C(F)(F)F)cc1	O[C](O)c1ccc(C(F)(F)F)cc1 + [CH2]C1CC1	319
methylthio	CSC(O)(O)CC1CC1	CS[C](O)O + [CH2]C1CC1	353
cyclopropyl	OC(O)(CC1CC1)C1CC1	O[C](O)C1CC1 + [CH2]C1CC1	366